# Computed electron affinities of radicals (isolated molecules, 298.15 K, ±2 kJ/mol)

radical: anion; electron affinity (kJ/mol)
CC(=O)Oc1cccc([N]CN(C)C)c1: CC(=O)Oc1cccc([N-]CN(C)C)c1; 202
[CH2]C(=O)Oc1cccc(NCN(C)C)c1: [CH2-]C(=O)Oc1cccc(NCN(C)C)c1; 209
[CH2]C(=O)Oc1cccc(NCF)c1: [CH2-]C(=O)Oc1cccc(NCF)c1; 212
[CH2]C(=O)Oc1cccc(NCCl)c1: [CH2-]C(=O)Oc1cccc(NCCl)c1; 221
CC(=O)Oc1cccc([N]CF)c1: CC(=O)Oc1cccc([N-]CF)c1; 230